# Bond strengths (computed, isolated molecules, 298.15 K, from a machine-learned potential, ±0.5 kcal/mol)

## C=CCNc1cccc(Cl)c1

bond: radicals formed | bond dissociation enthalpy (kcal/mol)
C-C: [CH]=C + [CH2]Nc1cccc(Cl)c1 | 91.7
C-N: [CH2]C=C + [NH]c1cccc(Cl)c1 | 59.5
C-N: C=CC[NH] + Clc1c[c]ccc1 | 101.6
C-Cl: C=CCNc1c[c]ccc1 + [Cl] | 97.1
C-H: [CH]=CCNc1cccc(Cl)c1 + [H] | 111.6
C-H: C=[C]CNc1cccc(Cl)c1 + [H] | 108.3
C-H: C=C[CH]Nc1cccc(Cl)c1 + [H] | 77.6
N-H: C=CC[N]c1cccc(Cl)c1 + [H] | 90.0
C-H: C=CCNc1[c]ccc(Cl)c1 + [H] | 113.7
C-H: C=CCNc1c[c]cc(Cl)c1 + [H] | 112.6
C-H: C=CCNc1cc[c]c(Cl)c1 + [H] | 115.5
C-H: C=CCNc1[c]c(Cl)ccc1 + [H] | 114.4

## O=CCNc1cccc(S)c1

C-C: [CH]=O + [CH2]Nc1cccc(S)c1 | 75.3
C-N: [CH2]C=O + [NH]c1cccc(S)c1 | 67.2
C-N: [NH]CC=O + Sc1c[c]ccc1 | 101.6
C-S: O=CCNc1c[c]ccc1 + [SH] | 87.8
C-H: O=[C]CNc1cccc(S)c1 + [H] | 91.4
C-H: O=C[CH]Nc1cccc(S)c1 + [H] | 74.5
N-H: O=CC[N]c1cccc(S)c1 + [H] | 91.3
C-H: O=CCNc1[c]ccc(S)c1 + [H] | 113.5
C-H: O=CCNc1c[c]cc(S)c1 + [H] | 112.4
C-H: O=CCNc1cc[c]c(S)c1 + [H] | 114.0
S-H: O=CCNc1cccc([S])c1 + [H] | 80.0
C-H: O=CCNc1[c]c(S)ccc1 + [H] | 113.0

## N#CN1CCN(c2ccccc2)CC1

C-N: [C]#N + c1ccc(N2CC[N]CC2)cc1 | 110.7
C-N: N#CN1CC[N]CC1 + [c]1ccccc1 | 95.6
C-H: N#CN1[CH]CN(c2ccccc2)CC1 + [H] | 96.0
C-H: N#CN1C[CH]N(c2ccccc2)CC1 + [H] | 91.8
C-H: N#CN1CCN(c2[c]cccc2)CC1 + [H] | 111.6
C-H: N#CN1CCN(c2c[c]ccc2)CC1 + [H] | 112.6
C-H: N#CN1CCN(c2cc[c]cc2)CC1 + [H] | 113.6

## O=C(OCBr)c1cccc(Cl)c1

C-O: O=[C]c1cccc(Cl)c1 + [O]CBr | 96.9
C-O: [O]C(=O)c1cccc(Cl)c1 + [CH2]Br | 87.1
C-Br: [CH2]OC(=O)c1cccc(Cl)c1 + [Br] | 67.7
C-C: O=[C]OCBr + Clc1c[c]ccc1 | 108.2
C-Cl: O=C(OCBr)c1c[c]ccc1 + [Cl] | 96.6
C-H: O=C(O[CH]Br)c1cccc(Cl)c1 + [H] | 99.3
C-H: O=C(OCBr)c1[c]ccc(Cl)c1 + [H] | 114.6
C-H: O=C(OCBr)c1c[c]cc(Cl)c1 + [H] | 113.4
C-H: O=C(OCBr)c1cc[c]c(Cl)c1 + [H] | 114.7
C-H: O=C(OCBr)c1[c]c(Cl)ccc1 + [H] | 115.6

## COc1ccc(C(=O)O)nc1

C-O: [CH3] + [O]c1ccc(C(=O)O)nc1 | 68.2
C-O: C[O] + O=C(O)c1cc[c]cn1 | 103.3
C-C: COc1cc[c]nc1 + O=[C]O | 104.4
C-O: COc1ccc([C]=O)nc1 + [OH] | 112.5
C-H: [CH2]Oc1ccc(C(=O)O)nc1 + [H] | 98.6
C-H: COc1[c]cc(C(=O)O)nc1 + [H] | 112.7
C-H: COc1c[c]c(C(=O)O)nc1 + [H] | 115.3
O-H: COc1ccc(C([O])=O)nc1 + [H] | 112.4
C-H: COc1[c]nc(C(=O)O)cc1 + [H] | 107.8

## COCC(N)CF

C-O: [CH3] + NC(C[O])CF | 84.0
C-O: C[O] + [CH2]C(N)CF | 86.3
C-C: [CH2]OC + N[CH]CF | 79.2
C-N: COC[CH]CF + [NH2] | 88.8
C-C: COC[CH]N + [CH2]F | 85.3
C-F: [CH2]C(N)COC + [F] | 113.1
C-H: [CH2]OCC(N)CF + [H] | 96.7
C-H: CO[CH]C(N)CF + [H] | 96.3
C-H: COC[C](N)CF + [H] | 90.5
N-H: COCC([NH])CF + [H] | 101.3
C-H: COCC(N)[CH]F + [H] | 101.0